# Computed geometry (isolated molecules, Å, at the energy minimum)

## CC(C)(C)NS(=O)(=O)c1ccnnn1, C7H12N4O2S

26
CC(C)(C)NS(=O)(=O)c1ccnnn1
N 0.6384 -2.6297 3.0842
N -0.0556 -0.2586 -1.3873
H -2.9224 1.4700 -1.2494
N 0.0773 -2.1781 0.8962
H 2.8783 -0.5117 1.7127
H -0.3094 2.0272 -2.7417
H -1.5163 1.9631 0.7845
H 2.3157 -1.7642 3.8755
C 1.7136 -1.8403 2.9815
H 0.1148 1.3173 0.9244
C -0.8834 1.1108 0.5400
H -2.2707 0.4730 -2.5532
C -0.8624 0.9227 -0.9740
C -0.3103 2.1648 -1.6615
C -2.2703 0.6280 -1.4744
H -1.2874 0.2300 1.0381
N -0.1638 -2.7861 2.0480
H 0.7071 2.3673 -1.3366
C 1.1423 -1.3899 0.7822
H -0.5821 -1.0826 -1.6422
O 2.1461 0.5336 -0.5887
O 1.8922 -1.7113 -1.6416
H -2.6774 -0.2587 -0.9870
S 1.3946 -0.6545 -0.8292
H -0.9354 3.0238 -1.4178
C 2.0265 -1.1659 1.8178

Rotational constants (GHz): 1.049, 0.478, 0.414

## NC(=O)[C@H]1COC(=O)[C@H]1c1ccccc1, C11H11NO3

26
NC(=O)[C@H]1COC(=O)[C@H]1c1ccccc1
H -2.5854 -0.1930 -1.5028
H -2.1455 -1.1389 2.8516
H -1.1463 0.1187 3.6353
H 0.8828 0.9126 1.7962
H 1.8107 0.6698 -3.9491
C -1.2306 -0.5595 2.7867
O -0.1350 -1.4838 2.8378
H 1.7232 2.6430 -2.4543
C 1.5469 0.5505 -2.9079
C 1.1604 1.4979 -0.7298
O 1.7947 -1.8270 1.7629
H -1.4424 1.2220 1.5496
H 0.7189 -1.8596 -0.6702
C 1.2687 -0.7133 -2.3974
H 1.1310 2.3608 -0.0753
C 0.4151 0.1147 1.2110
H -1.7184 1.1267 -0.8534
C -1.1077 0.1893 1.4615
O -2.2117 -1.6782 0.4347
C 0.8680 0.2352 -0.2147
H 1.3176 -1.5795 -3.0417
C 0.8058 -1.1760 1.9225
C -1.8977 -0.5074 0.3618
C 0.9306 -0.8732 -1.0585
N -2.2491 0.2895 -0.6867
C 1.4955 1.6588 -2.0700

Rotational constants (GHz): 1.006, 0.514, 0.431

## CO[C@H]1CCC[C@]2(C(=O)CC3CCCCC3)CCO[C@@H]2OC1, C18H30O4

52
CO[C@H]1CCC[C@]2(C(=O)CC3CCCCC3)CCO[C@@H]2OC1
H 2.3294 -1.2011 0.2895
O -2.5063 -1.8343 0.0874
H 0.5395 3.7816 1.1908
H -0.2067 -0.9151 0.9534
C -0.1175 1.7211 1.3216
H -3.1464 -2.4312 -1.7268
H -3.8245 -1.5310 1.6340
H 0.7894 1.7479 -1.5185
H 4.2724 -1.6802 -1.1577
H -0.0166 0.2887 -1.0038
O 2.1996 1.3427 1.0351
C 3.1601 -2.3501 -2.8700
H -4.0836 0.4968 0.5248
H -2.1553 -1.1126 3.2722
C -1.3823 1.9883 0.4894
C -3.4486 -1.7277 -0.9561
O -2.1616 2.8966 1.2428
H 0.3205 -1.3604 2.5515
H -1.4905 4.6230 2.1333
H 3.0136 0.5714 -1.2732
H 0.9786 -0.6494 -3.1813
C 2.0865 0.0244 -1.4698
H -3.4689 -0.7215 -1.3795
C -0.4348 -0.7897 2.0112
H -1.1051 2.4565 -0.4600
H 2.2472 -2.9196 -3.0704
H -4.4531 -1.9918 -0.6083
C -0.3164 0.6867 2.4413
C 3.3193 -2.1764 -1.3638
C -1.3446 3.5482 2.2213
O -2.1376 0.8803 0.1050
H 1.8972 0.8206 -3.4669
C -1.7948 -1.4262 2.2887
C -2.8703 -1.1301 1.2589
C 1.9363 -0.1565 -2.9791
C 0.0852 3.1157 1.9261
C 0.9251 0.8386 -0.9195
C 1.1066 1.2981 0.5104
H -1.6866 -2.5110 2.3199
H 0.5513 0.7962 3.0924
H 1.2361 -1.8680 -0.9196
H -1.6676 3.2339 3.2159
C -3.1106 0.3554 0.9977
H 3.9911 -2.9286 -3.2767
C 2.1860 -1.3373 -0.7834
H 2.9173 -1.1286 -4.6380
H 4.0126 -0.4619 -3.4391
H -1.1853 0.9741 3.0378
H -3.1311 0.9012 1.9391
H 3.3554 -3.1488 -0.8704
H 0.7240 3.0973 2.8054
C 3.0661 -0.9963 -3.5652

Rotational constants (GHz): 0.385, 0.201, 0.163

## CO[C@H]1CCC[C@@]2(C(=O)CC3CCCCC3)CCO[C@H]2OC1, C18H30O4

52
CO[C@H]1CCC[C@@]2(C(=O)CC3CCCCC3)CCO[C@H]2OC1
C 3.2029 1.9930 -3.6501
H 3.3618 -0.1358 -3.9843
H 3.4926 2.8986 -1.7190
C 1.7071 0.2225 -2.6570
C 3.1075 0.5476 -3.1730
H 0.6758 2.7915 -2.8865
C -3.0173 -0.9368 0.1026
H 0.1722 1.0160 -1.3848
C 1.9941 0.9889 -0.2458
O -1.7672 -0.4595 -0.3660
H 3.8431 0.3750 -2.3837
C -2.8770 0.7320 2.0049
H 1.7662 1.8193 0.4226
C -0.6062 -1.1845 -0.0604
H -1.4097 1.8386 3.0347
C 1.6563 -0.3251 0.4265
H 2.5423 2.1298 -4.5122
H 2.8207 3.9892 -2.9130
H -0.0471 -1.2161 -0.9994
H -3.1359 -1.9935 -0.1304
H 1.3600 -1.7063 2.5573
C 1.2345 1.1948 -1.5698
H -0.4789 1.4656 0.7523
O -0.9027 -2.4931 0.3343
H 1.0782 3.3271 -1.2633
O -2.7695 -1.5903 2.4820
O 2.4563 -1.2394 0.4077
H -3.0698 -3.3805 1.4678
H -4.4301 -2.8271 2.4794
H 0.5651 1.2708 2.1425
H -2.9488 -3.4497 3.2354
C -0.2659 0.8109 1.5999
H -1.3317 0.1358 3.3675
C 0.2702 -0.5310 1.0691
H -3.5520 1.0608 2.7966
H 1.6838 -0.8046 -2.2866
C 2.7837 2.9614 -2.5491
H -3.0091 1.4195 1.1663
H 1.0020 0.2748 -3.4917
H 3.0688 0.9777 -0.4156
H -4.4190 -0.7186 1.6488
C 0.0270 -2.9059 1.3371
H -3.7450 -0.3765 -0.4849
H -0.3741 -1.4948 2.8947
H 0.9142 -3.3277 0.8642
C -3.3230 -0.6600 1.5680
H -0.4677 -3.6690 1.9345
C 0.3669 -1.6486 2.1184
C -3.3394 -2.8766 2.3980
C -1.4576 0.8554 2.5606
H 4.2161 2.2149 -3.9880
C 1.3752 2.6397 -2.0589

Rotational constants (GHz): 0.588, 0.171, 0.160

## Fc1ccc([C@H]2CCC=C[C@H]2Cl)cc1, C12H12ClF

26
Fc1ccc([C@H]2CCC=C[C@H]2Cl)cc1
C -2.7551 -0.2273 -1.0239
C -1.6747 0.4182 -0.1643
H 0.9660 -1.0558 -1.8028
C 0.6699 -0.0333 0.7581
H -1.4869 1.4327 -0.5204
H -0.6220 -0.8985 -3.6930
H -3.1497 -1.1183 -0.5252
H 0.1181 2.0334 0.9582
C -0.9388 -0.6526 -2.6882
C 1.7952 1.5656 2.1914
Cl 0.8681 1.2476 -2.0950
H 1.9038 2.5610 2.5953
C 2.6686 0.5687 2.5823
H -0.6489 -1.4449 -0.0874
C -2.2361 -0.6113 -2.3773
H 3.2753 -1.4740 2.4310
H -2.9641 -0.8626 -3.1387
H -3.6018 0.4507 -1.1423
C 0.7968 1.2551 1.2751
H -2.0008 0.4880 0.8733
F 3.6366 0.8618 3.4674
C -0.3870 -0.3931 -0.2547
C 1.5707 -1.0103 1.1822
C 0.1366 -0.3604 -1.6935
H 1.4831 -2.0186 0.7970
C 2.5774 -0.7217 2.0955

Rotational constants (GHz): 1.364, 0.337, 0.315

## O=C(O)C[C@H](O)CBr, C4H7BrO3

15
O=C(O)C[C@H](O)CBr
C -0.1153 0.7114 -0.7172
C 1.0939 1.0273 0.1153
O 2.0705 1.5981 -0.6021
H 2.7882 1.7956 0.0140
H -1.9462 -0.3728 -0.6753
H -0.7709 0.4671 1.7208
C -0.4793 -1.6389 0.2118
H 0.4273 -1.5923 0.8067
H -0.6346 1.6546 -0.8956
O -1.5497 0.2504 1.1937
C -1.0722 -0.2595 -0.0350
O 1.2001 0.8225 1.3027
Br -0.0095 -2.5266 -1.4544
H 0.2108 0.3339 -1.6844
H -1.2131 -2.2707 0.6989

Rotational constants (GHz): 2.106, 0.764, 0.631